Calculated conformers (gas phase, atoms numbered as in the SMILES, hydrogens last, ±0.4 kJ/mol):

O=C(N[C@H]1CCCNC1)[C@@H](CC1CCCC1)c1nn[nH]c1B(O)O:

| conformer | shape | energy above the lowest (kJ/mol) |
| --- | --- | --- |
| 1 | O1-C2-N3-C4 -3°; C2-N3-C4-C5 158°; O1-C2-C10-C11 93°; C2-C10-C11-C12 -159°; C10-C11-C12-C13 -73°; N3 on C4 equatorial; hydrogen bond N3-H···N18 2.13 Å | 0.0 |
| 2 | O1-C2-N3-C4 1°; C2-N3-C4-C5 84°; O1-C2-C10-C11 68°; C2-C10-C11-C12 69°; C10-C11-C12-C13 -157°; N3 on C4 equatorial; hydrogen bond N3-H···N18 1.93 Å | 6.0 |
| 3 | O1-C2-N3-C4 -4°; C2-N3-C4-C5 94°; O1-C2-C10-C11 55°; C2-C10-C11-C12 80°; C10-C11-C12-C13 -66°; N3 on C4 equatorial; hydrogen bond N3-H···N18 1.96 Å | 9.9 |
| 4 | O1-C2-N3-C4 5°; C2-N3-C4-C5 83°; O1-C2-C10-C11 92°; C2-C10-C11-C12 -169°; C10-C11-C12-C13 163°; hydrogen bond N3-H···N18 2.05 Å | 22.8 |
| 5 | O1-C2-N3-C4 4°; C2-N3-C4-C5 92°; O1-C2-C10-C11 108°; C2-C10-C11-C12 -58°; C10-C11-C12-C13 77°; hydrogen bond N3-H···N18 2.11 Å | 29.0 |

O=C(N[C@H]1CCCNC1)N(c1cncs1)[C@H]1CC[C@@H](O)CS1:

| conformer | shape | energy above the lowest (kJ/mol) |
| --- | --- | --- |
| 1 | O1-C2-N3-C4 -4°; C2-N3-C4-C5 -60°; O1-C2-N10-C11 -164°; C2-N10-C11-C12 -99°; C2-N10-C16-C17 150° | 0.0 |
| 2 | O1-C2-N3-C4 -6°; C2-N3-C4-C5 166°; O1-C2-N10-C11 22°; C2-N10-C11-C12 100°; C2-N10-C16-C17 147° | 15.6 |
| 3 | O1-C2-N3-C4 142°; C2-N3-C4-C5 -171°; O1-C2-N10-C11 157°; C2-N10-C11-C12 -54°; C2-N10-C16-C17 132° | 39.2 |
| 4 | O1-C2-N3-C4 -4°; C2-N3-C4-C5 165°; O1-C2-N10-C11 7°; C2-N10-C11-C12 -106°; C2-N10-C16-C17 -83° | 42.6 |